Calculated conformers (isolated molecules, atoms numbered as in the SMILES, hydrogens last, ±0.4 kJ/mol)

COC(=O)[C@@H]1CCC[C@](F)(C(C)=O)CCN1

conformer	shape	ΔE (kJ/mol)
1	C1-O2-C3-O4 0°; O2-C3-C5-C6 -55°; C8-C9-C11-C12 135°; hydrogen bond N16-H···O4 2.14 Å	0.00
2	C1-O2-C3-O4 0°; O2-C3-C5-C6 -51°; C8-C9-C11-C12 105°; hydrogen bond N16-H···O4 2.14 Å	2.91
3	C1-O2-C3-O4 0°; O2-C3-C5-C6 -53°; C8-C9-C11-C12 98°; hydrogen bond N16-H···O4 2.13 Å	2.95
4	C1-O2-C3-O4 0°; O2-C3-C5-C6 -53°; C8-C9-C11-C12 76°	3.75
5	C1-O2-C3-O4 1°; O2-C3-C5-C6 167°; C8-C9-C11-C12 98°	7.09

COC(=O)[C@@H]1CCC[C@H](/N=C/[C@@H]2CNCC[C@@H]2C#N)O1

conformer	shape	ΔE (kJ/mol)
1	C1-O2-C3-O4 -1°; O2-C3-C5-C6 -74°; C8-C9-N10-C11 -123°; N10-C11-C12-C13 134°; C3 on C5 equatorial; N10 on C9 equatorial; C11 on C12 equatorial; C18 on C17 axial	0.00
2	C1-O2-C3-O4 0°; O2-C3-C5-C6 140°; C8-C9-N10-C11 -125°; N10-C11-C12-C13 134°; C3 on C5 equatorial; N10 on C9 equatorial; C11 on C12 equatorial; C18 on C17 axial	1.99
3	C1-O2-C3-O4 0°; O2-C3-C5-C6 117°; C8-C9-N10-C11 -117°; N10-C11-C12-C13 1°; C3 on C5 equatorial; N10 on C9 equatorial; C11 on C12 equatorial; C18 on C17 axial	2.72
4	C1-O2-C3-O4 1°; O2-C3-C5-C6 170°; C8-C9-N10-C11 -117°; N10-C11-C12-C13 3°; C3 on C5 equatorial; N10 on C9 equatorial; C11 on C12 equatorial; C18 on C17 axial	4.56
5	C1-O2-C3-O4 2°; O2-C3-C5-C6 172°; C8-C9-N10-C11 118°; N10-C11-C12-C13 140°; C3 on C5 equatorial; N10 on C9 equatorial; C11 on C12 equatorial; C18 on C17 axial	13.14